Enthalpies of isomers, computed (isolated molecules, 298.15 K)

C7H8O2S2 (±2 kJ/mol)

isomer: enthalpy above the lowest of these (kJ/mol)
- S=C(Cc1ccco1)OCS: 92.5
- OCC(=S)OCc1cccs1: 57.3
- O=C(Cc1cccs1)SCO: 0.0

C6H8ClNO3 (±0.9 kJ/mol)

- NC(=O)[C@@H]1C(=O)OC[C@@H]1CCl: 7.8
- NC(=O)[C@@H]1C(=O)OC[C@H]1CCl: 0.0

C16H27NO3S (±1.3 kJ/mol)

- CC[C@@H]1CC[C@@H]2[C@@H]3CCCC[C@@H]3O[C@H](/C(=N/O)OC)[C@@H]2S1: 54.5
- CC[C@@H]1CC[C@@H]2[C@H]3CCCC[C@H]3O[C@H](/C(=N/O)OC)[C@H]2S1: 40.8
- CC[C@@H]1CC[C@@H]2[C@H]3CCCC[C@@H]3O[C@@H](/C(=N\O)OC)[C@H]2S1: 21.5
- CC[C@@H]1CC[C@@H]2[C@@H]3CCCC[C@H]3O[C@@H](/C(=N\O)OC)[C@@H]2S1: 0.0

C15H21N5 (±4 kJ/mol)

- c1cnnc(/N=N/[C@@H]2CC[C@H]3[C@@H]4C[C@@H]4CCN[C@@H]3C2)c1: 188.5
- NN[C@@H](CCN1CCCC1)c1ccc2cnccc2n1: 0.0

C12H11NO2 (±1 kJ/mol)

- C#CCC(=O)/C=C/[C@@H](O)c1ccncc1: 1.2
- C#CCC(=O)/C=C\[C@@H](O)c1ccncc1: 0.0

C8H10O4 (±0.9 kJ/mol)

- CC(=O)O/C=C/[C@@H]1C[C@@H]1C(=O)O: 5.4
- CC(=O)O/C=C\[C@@H]1C[C@@H]1C(=O)O: 3.5
- CC(=O)O/C=C/[C@@H]1C[C@H]1C(=O)O: 2.3
- CC(=O)O/C=C\[C@@H]1C[C@H]1C(=O)O: 0.0